Deprotonation enthalpies, calculated (isolated molecules, 298.15 K, ±0.5 kcal/mol)

**O=CCC(=O)CBr**

{"ion_formed": "O=C[CH-]C(=O)CBr", "atom": "C", "deprotonation_enthalpy_kcal_per_mol": 330.8}
{"ion_formed": "O=CCC(=O)[CH-]Br", "atom": "C", "deprotonation_enthalpy_kcal_per_mol": 347.9}

**COC1CCCC1P(=O)(O)O**

{"ion_formed": "COC1CCCC1P(=O)([O-])O", "atom": "O", "deprotonation_enthalpy_kcal_per_mol": 330.0}

**O=C(Oc1ccccc1Nc1cncs1)c1ccccc1**

{"ion_formed": "O=C(Oc1ccccc1[N-]c1cncs1)c1ccccc1", "atom": "N", "deprotonation_enthalpy_kcal_per_mol": 338.9}